**Conformers (computed, gas phase, atoms numbered as in the SMILES, hydrogens last, ±0.4 kJ/mol)**

CN(C)c1cc([C@@H](S)P(C)C)c(S(N)(=O)=O)cc1/C=N/O

| conformer | shape | ΔE (kJ/mol) |
| --- | --- | --- |
| 1 | C1-N2-C4-C5 115°; C5-C6-C7-S8 -67°; C6-C7-S8-H30 -73°; C6-C7-P9-C10 60°; C6-C12-S13-N14 -176° | 0.00 |
| 2 | C1-N2-C4-C5 125°; C5-C6-C7-S8 -83°; C6-C7-S8-H30 49°; C6-C7-P9-C10 65°; C6-C12-S13-N14 -70° | 4.28 |
| 3 | C1-N2-C4-C5 122°; C5-C6-C7-S8 -28°; C6-C7-S8-H30 -70°; C6-C7-P9-C10 177°; C6-C12-S13-N14 83° | 7.03 |
| 4 | C1-N2-C4-C5 -16°; C5-C6-C7-S8 -51°; C6-C7-S8-H30 170°; C6-C7-P9-C10 -57°; C6-C12-S13-N14 -178° | 11.16 |
| 5 | C1-N2-C4-C5 -120°; C5-C6-C7-S8 -68°; C6-C7-S8-H30 84°; C6-C7-P9-C10 58°; C6-C12-S13-N14 -177° | 14.33 |

CN(C)c1cc(/C=N\O)c[nH]1

| conformer | shape | ΔE (kJ/mol) |
| --- | --- | --- |
| 1 | C1-N2-C4-C5 115°; C5-C6-C7-N8 -179°; C7-N8-O9-H20 -180° | 0.00 |
| 2 | C1-N2-C4-C5 -118°; C5-C6-C7-N8 -1°; C7-N8-O9-H20 -180° | 3.03 |

CN(C)c1cc(C=O)c2nccc(Cn3ncnn3)c2c1

| conformer | shape | ΔE (kJ/mol) |
| --- | --- | --- |
| 1 | C1-N2-C4-C5 -167°; C5-C6-C7-O8 0°; C12-C13-C14-N15 111°; C13-C14-N15-N16 -64° | 0.00 |
| 2 | C1-N2-C4-C5 171°; C5-C6-C7-O8 -1°; C12-C13-C14-N15 111°; C13-C14-N15-N16 -63° | 0.00 |
| 3 | C1-N2-C4-C5 19°; C5-C6-C7-O8 -1°; C12-C13-C14-N15 108°; C13-C14-N15-N16 107° | 4.41 |
| 4 | C1-N2-C4-C5 21°; C5-C6-C7-O8 -1°; C12-C13-C14-N15 -4°; C13-C14-N15-N16 -85° | 6.62 |

CN(C)c1cc(C=O)cc(/N=C\[C@@H]2CCc3nc[nH]c3SC2)c1

| conformer | shape | ΔE (kJ/mol) |
| --- | --- | --- |
| 1 | C1-N2-C4-C5 -14°; C5-C6-C7-O8 0°; C9-C10-N11-C12 110°; N11-C12-C13-C14 -125° | 0.00 |
| 2 | C1-N2-C4-C5 -19°; C5-C6-C7-O8 179°; C9-C10-N11-C12 86°; N11-C12-C13-C14 -127° | 2.23 |
| 3 | C1-N2-C4-C5 164°; C5-C6-C7-O8 179°; C9-C10-N11-C12 86°; N11-C12-C13-C14 -127° | 2.65 |
| 4 | C1-N2-C4-C5 -164°; C5-C6-C7-O8 1°; C9-C10-N11-C12 92°; N11-C12-C13-C14 -118° | 5.60 |
| 5 | C1-N2-C4-C5 164°; C5-C6-C7-O8 -178°; C9-C10-N11-C12 -83°; N11-C12-C13-C14 -116° | 6.49 |

CN(C)c1cc(C=O)ccc1S(=O)(=O)[C@@H]1NC[C@@H]2NCC[C@H]2N1

| conformer | shape | ΔE (kJ/mol) |
| --- | --- | --- |
| 1 | C1-N2-C4-C5 -93°; C5-C6-C7-O8 -1°; C10-C11-S12-O13 -7°; C11-S12-C15-N16 -101°; S12 on C15 axial; N19 on C18 equatorial; C21 on C22 equatorial | 0.00 |
| 2 | C1-N2-C4-C5 -32°; C5-C6-C7-O8 1°; C10-C11-S12-O13 -122°; C11-S12-C15-N16 -132°; S12 on C15 axial; N19 on C18 equatorial; C21 on C22 equatorial | 0.22 |
| 3 | C1-N2-C4-C5 -97°; C5-C6-C7-O8 -1°; C10-C11-S12-O13 -7°; C11-S12-C15-N16 170°; S12 on C15 axial; N19 on C18 equatorial; C21 on C22 equatorial | 2.52 |
| 4 | C1-N2-C4-C5 32°; C5-C6-C7-O8 180°; C10-C11-S12-O13 -2°; C11-S12-C15-N16 -173°; S12 on C15 axial; N19 on C18 equatorial; C21 on C22 equatorial | 3.38 |
| 5 | C1-N2-C4-C5 -29°; C5-C6-C7-O8 -180°; C10-C11-S12-O13 -135°; C11-S12-C15-N16 26°; S12 on C15 axial; N19 on C18 equatorial; C21 on C22 equatorial | 10.26 |

CN(C)c1cc(C=O)ccc1S(=O)(=O)[C@@H]1NC[C@H]2NCC[C@@H]2N1

| conformer | shape | ΔE (kJ/mol) |
| --- | --- | --- |
| 1 | C1-N2-C4-C5 94°; C5-C6-C7-O8 1°; C10-C11-S12-O13 3°; C11-S12-C15-N16 -70°; S12 on C15 equatorial; N19 on C18 equatorial; C21 on C22 equatorial | 0.00 |
| 2 | C1-N2-C4-C5 95°; C5-C6-C7-O8 1°; C10-C11-S12-O13 2°; C11-S12-C15-N16 -70°; S12 on C15 equatorial; N19 on C18 equatorial; C21 on C22 equatorial | 2.03 |
| 3 | C1-N2-C4-C5 -89°; C5-C6-C7-O8 -1°; C10-C11-S12-O13 118°; C11-S12-C15-N16 169°; S12 on C15 equatorial; N19 on C18 equatorial; C21 on C22 equatorial | 3.20 |
| 4 | C1-N2-C4-C5 -31°; C5-C6-C7-O8 1°; C10-C11-S12-O13 6°; C11-S12-C15-N16 86°; S12 on C15 equatorial; N19 on C18 equatorial; C21 on C22 equatorial | 8.31 |
| 5 | C1-N2-C4-C5 30°; C5-C6-C7-O8 -1°; C10-C11-S12-O13 149°; C11-S12-C15-N16 72°; S12 on C15 equatorial; N19 on C18 equatorial; C21 on C22 equatorial | 9.20 |